Calculated tautomeric equilibria (isolated molecules, 298.15 K, ±0.3 to 0.7 kcal/mol)

tautomer A,tautomer B,ΔH (A to B) (kcal/mol),ΔG (A to B) (kcal/mol)
C=CCCC(=O)OC(C)CC,C=CCC=C(O)OC(C)CC,26.7,26.6
CC(=O)c1cccc(C#N)n1,C=C(O)c1cccc(C#N)n1,8.5,9.2
O=CC=CC=CO,O=CC=CCC=O,-1.7,-2.4
O=C1CC(Cc2ccccc2)CN1Cl,OC1=CC(Cc2ccccc2)CN1Cl,21.6,21.7
CC(=O)OC(CO)OP(=O)(O)O,C=C(O)OC(CO)OP(=O)(O)O,28.2,28.6
Nc1cccc(C(=O)Cc2ccccc2)c1,Nc1cccc(C(O)=Cc2ccccc2)c1,7.5,7.5
C#Cc1cccc(NC(=O)CCC)c1,C#Cc1cccc(N=C(O)CCC)c1,10.5,10.4
C#Cc1cccc(NC(=O)CCC)c1,C#Cc1cccc(NC(O)=CCC)c1,24.8,24.5
N#CCc1ccc(C(N)=O)cc1,N#CC=C1C=CC(C(N)=O)C=C1,23.2,23.2
N#CCc1ccc(C(N)=O)cc1,N#CC=c1ccc(=C(N)O)cc1,30.5,30.7
N#CCc1ccc(C(N)=O)cc1,N#CC=C1C=CC(C(=N)O)C=C1,35.2,35.6
N#CCc1ccc(C(N)=O)cc1,N#CCc1ccc(C(=N)O)cc1,11.4,11.7